Electron affinities of radicals, computed (gas phase, 298.15 K, from a machine-learned potential, ±0.7 kcal/mol):

| radical | anion | electron affinity (kcal/mol) |
| --- | --- | --- |
| C=CCC(C)(CC(Cl)SC1=CC=C[N]1)c1cncnn1 | C=CCC(C)(CC(Cl)Sc1ccc[n-]1)c1cncnn1 | 67.8 |
| C=CCN(c1cnns1)c1c(C)cncc1[N]C | C=CCN(c1cnns1)c1c(C)cncc1[N-]C | 57.7 |
| C=CCOC(=O)N1CC(N(C)[CH]S(C)(=O)=O)CC1CCO | C=CCOC(=O)N1CC(N(C)[CH-]S(C)(=O)=O)CC1CCO | 48.2 |
| [CH2]S(=O)(=O)CN(C)C1CC(CCO)N(C(=O)OCC=C)C1 | C=CCOC(=O)N1CC(N(C)CS([CH2-])(=O)=O)CC1CCO | 64.5 |
| C=CCOC(=O)N1CC(N(C)CS(C)(=O)=O)CC1CC[O] | C=CCOC(=O)N1CC(N(C)CS(C)(=O)=O)CC1CC[O-] | 66.0 |